Calculated bonds broken and formed (gas phase, 298.15 K, bond dissociation enthalpies in kJ/mol, machine-learned potential, ±3 kJ/mol):

O=C(O)c1cccc(C(=O)NCO)c1 + water (O) -> O=C(O)NCO + benzoic acid (O=C(O)c1ccccc1): ΔH -9 kJ/mol
  broken: C-C in O=C(O)c1cccc(C(=O)NCO)c1 431, O-H in water (O) 496
  formed: C-O in O=C(O)NCO 463, C-H in benzoic acid (O=C(O)c1ccccc1) 473